# Bond dissociation enthalpy by substituent (computed, isolated molecules, 298.15 K, machine-learned potential, ±0.03 eV)

substituent: molecule, product, bond dissociation enthalpy (eV)
acetamido: CCNC(=O)c1cccc(NC(C)=O)c1, CCNC(=O)c1[c]ccc(NC(C)=O)c1 + [H], 4.837
tert-butyl: CCNC(=O)c1cccc(C(C)(C)C)c1, CCNC(=O)c1[c]ccc(C(C)(C)C)c1 + [H], 4.809
methylthio: CCNC(=O)c1cccc(SC)c1, CCNC(=O)c1[c]ccc(SC)c1 + [H], 4.831
phenyl: CCNC(=O)c1cccc(-c2ccccc2)c1, CCNC(=O)c1[c]ccc(-c2ccccc2)c1 + [H], 4.815
cyano: CCNC(=O)c1cccc(C#N)c1, CCNC(=O)c1[c]ccc(C#N)c1 + [H], 4.836
H: CCNC(=O)c1ccccc1, CCNC(=O)c1[c]cccc1 + [H], 4.796
methoxycarbonyl: CCNC(=O)c1cccc(C(=O)OC)c1, CCNC(=O)c1[c]ccc(C(=O)OC)c1 + [H], 4.835
cyclopropyl: CCNC(=O)c1cccc(C2CC2)c1, CCNC(=O)c1[c]ccc(C2CC2)c1 + [H], 4.810
amino: CCNC(=O)c1cccc(N)c1, CCNC(=O)c1[c]ccc(N)c1 + [H], 4.848
chloro: CCNC(=O)c1cccc(Cl)c1, CCNC(=O)c1[c]ccc(Cl)c1 + [H], 4.838
aminomethyl: CCNC(=O)c1cccc(CN)c1, CCNC(=O)c1[c]ccc(CN)c1 + [H], 4.815
acetoxy: CCNC(=O)c1cccc(OC(C)=O)c1, CCNC(=O)c1[c]ccc(OC(C)=O)c1 + [H], 4.855